**Computed geometry (gas phase, Å, at the energy minimum)**

CC(=O)c1c(/N=N/[C@H]2CCCC[C@@H]3SCC[C@@H]23)cnc2nnoc12, C16H19N5O2S:

43
C16H19N5O2S
H -1.691 3.030 -1.388
C 1.793 -1.404 -2.945
C -1.728 -3.337 0.027
C 0.650 4.858 1.643
H 0.119 -3.879 1.033
H -2.473 1.428 -1.377
C -1.411 1.908 0.400
H -0.464 -3.842 -1.656
C -1.589 1.987 -1.085
C -1.148 -3.043 -1.355
N 0.616 0.199 0.700
C -0.395 -1.719 -1.450
S -0.001 -1.303 -3.191
H -1.211 -1.163 1.401
N 1.185 0.827 1.611
O -1.295 4.928 0.563
H 2.277 -0.732 -3.649
N 0.279 6.197 1.533
H 2.141 -2.420 -3.131
O -2.148 1.301 1.141
H 3.007 -1.236 -1.148
H 1.772 -1.446 1.275
C 0.836 -1.247 0.746
C -0.354 4.119 1.027
C -0.758 -3.250 1.206
H -0.708 1.576 -1.580
N 1.738 4.383 2.230
C 1.824 3.059 2.189
H -1.962 -3.045 -2.080
H -1.260 -3.667 2.081
C 2.000 -1.001 -1.497
H -2.552 -2.644 0.220
C -0.280 2.729 0.982
H 2.687 2.600 2.652
H 1.847 0.075 -1.400
N -0.793 6.310 0.940
H -1.022 -0.910 -1.070
C 0.873 2.219 1.576
C -0.348 -1.817 1.549
C 0.944 -1.754 -0.689
H 1.256 -2.801 -0.638
H -2.167 -4.336 0.000
H -0.086 -1.735 2.604

Rotational constants (GHz): 0.437, 0.129, 0.125

C[SiH2]C(F)F, C2H6F2Si:

11
C2H6F2Si
H -1.858 -0.724 0.480
H -1.191 2.146 -0.422
H 0.851 -2.166 0.823
H 0.698 -1.665 -0.864
C 0.839 -1.306 0.154
H -0.355 0.419 1.976
F 0.785 1.953 -0.516
C -0.452 1.360 -0.583
H 1.807 -0.811 0.213
F -0.608 0.922 -1.875
Si -0.516 -0.126 0.614

Rotational constants (GHz): 5.453, 2.547, 2.442

O=C(C[C@H]1CO1)[C@@H](O)Cl, C5H7ClO3:

16
C5H7ClO3
H 1.471 -0.226 1.217
C -0.524 0.329 0.696
O -1.700 0.044 0.722
H 0.024 -2.268 -2.310
Cl 0.490 2.274 2.166
H 1.782 -1.871 -0.597
H 0.251 -1.483 1.490
H -1.180 -1.279 -1.331
C 0.574 -0.694 0.812
C -0.141 1.793 0.516
O 0.722 -0.371 -1.649
C 0.880 -1.273 -0.549
H -1.995 2.058 0.402
O -1.203 2.546 0.132
H 0.696 1.931 -0.159
C -0.148 -1.512 -1.557

Rotational constants (GHz): 2.478, 0.871, 0.806